**Reaction enthalpies from bond strengths, computed (isolated molecules, 298.15 K, bond dissociation enthalpies in kJ/mol, ±2 kJ/mol)**

CS(=O)CC(=O)CCO + Cl -> CS(=O)CC(=O)CC(O)Cl + [H][H]: ΔH 48.5 kJ/mol
  broken: C-H in CS(=O)CC(=O)CCO 388.9, Cl-H in Cl 431.1
  formed: C-Cl in CS(=O)CC(=O)CC(O)Cl 336.1, H-H in [H][H] 435.4

CS(=O)CC(=O)CO + S -> CS(=O)CS + O=CCO: ΔH 48.3 kJ/mol
  broken: C-C in CS(=O)CC(=O)CO 366.8, S-H in S 380.5
  formed: C-S in CS(=O)CS 316.3, C-H in O=CCO 382.7

CSC(=O)CC(=O)O + N -> CSC(=O)CN + O=CO: ΔH 52.6 kJ/mol
  broken: C-C in CSC(=O)CC(=O)O 354.3, N-H in N 448.6
  formed: C-N in CSC(=O)CN 338.7, C-H in O=CO 411.6